**Bonds broken and formed, computed (isolated molecules, 298.15 K, bond dissociation enthalpies in kJ/mol, from a machine-learned potential, ±3 kJ/mol)**

O=[N+]([O-])CNS(=O)(=O)c1cccc(F)c1 + ClCl (chlorine) -> Cl (hydrogen chloride) + O=[N+]([O-])C(Cl)NS(=O)(=O)c1cccc(F)c1: ΔH -97 kJ/mol
  broken: H-C in O=[N+]([O-])CNS(=O)(=O)c1cccc(F)c1 380, Cl-Cl in ClCl (chlorine) 242
  formed: H-Cl in Cl (hydrogen chloride) 431, C-Cl in O=[N+]([O-])C(Cl)NS(=O)(=O)c1cccc(F)c1 288